Conformers of Cc1ccc(/C=C\C=C\C#N)cc1 (calculated, isolated molecules, atoms numbered as in the SMILES, hydrogens last, ±0.4 kJ/mol)

conformer: shape, energy above the lowest (kJ/mol)
1: C4-C5-C6-C7 -143°; C6-C7-C8-C9 -174°, 0.00
2: C4-C5-C6-C7 -46°; C6-C7-C8-C9 -35°, 16.99